Bond strengths, computed (gas phase, 298.15 K, machine-learned potential, ±0.5 kcal/mol)

CC(=O)CC(Cl)CO:

| bond | radicals formed | bond dissociation enthalpy (kcal/mol) |
| --- | --- | --- |
| O-H | CC(=O)CC(Cl)C[O] + hydrogen atom ([H]) | 106.5 |
| C-H | [CH2]C(=O)CC(Cl)CO + hydrogen atom ([H]) | 96.2 |
| C-H | CC(=O)C[C](Cl)CO + hydrogen atom ([H]) | 96.2 |
| C-O | [CH2]C(Cl)CC(C)=O + hydroxyl radical ([OH]) | 95.7 |
| C-H | CC(=O)[CH]C(Cl)CO + hydrogen atom ([H]) | 93.3 |
| C-H | CC(=O)CC(Cl)[CH]O + hydrogen atom ([H]) | 91.5 |
| C-C | CC(=O)C[CH]Cl + [CH2]O | 87.3 |
| C-C | methyl radical ([CH3]) + O=[C]CC(Cl)CO | 85.4 |
| C-Cl | CC(=O)C[CH]CO + chlorine atom ([Cl]) | 84.7 |
| C-C | [CH2]C(C)=O + OC[CH]Cl | 84.4 |
| C-C | acetyl radical (C[C]=O) + [CH2]C(Cl)CO | 83.2 |

CC(=O)C(O)C(F)F:

| bond | radicals formed | bond dissociation enthalpy (kcal/mol) |
| --- | --- | --- |
| C-F | CC(=O)C(O)[CH]F + fluorine atom ([F]) | 120.5 |
| O-H | CC(=O)C([O])C(F)F + hydrogen atom ([H]) | 109.5 |
| C-H | CC(=O)C(O)[C](F)F + hydrogen atom ([H]) | 102.7 |
| C-H | [CH2]C(=O)C(O)C(F)F + hydrogen atom ([H]) | 96.3 |
| C-O | CC(=O)[CH]C(F)F + hydroxyl radical ([OH]) | 91.8 |
| C-C | methyl radical ([CH3]) + O=[C]C(O)C(F)F | 89.5 |
| C-H | CC(=O)[C](O)C(F)F + hydrogen atom ([H]) | 83.6 |
| C-C | acetyl radical (C[C]=O) + O[CH]C(F)F | 81.4 |
| C-C | CC(=O)[CH]O + F[CH]F | 75.1 |

CNc1cnco1:

| bond | radicals formed | bond dissociation enthalpy (kcal/mol) |
| --- | --- | --- |
| C-H | CNc1[c]nco1 + hydrogen atom ([H]) | 119.9 |
| C-H | CNc1cn[c]o1 + hydrogen atom ([H]) | 118.7 |
| C-N | C[NH] + [c]1cnco1 | 109.5 |
| C-H | [CH2]Nc1cnco1 + hydrogen atom ([H]) | 93.5 |
| N-H | C[N]c1cnco1 + hydrogen atom ([H]) | 79.7 |
| C-N | methyl radical ([CH3]) + [NH]c1cnco1 | 63.0 |